## Calculated conformers (isolated molecules, atoms numbered as in the SMILES, hydrogens last, ±0.004 eV)

### NC[C@H](N)c1n[nH]nc1C(F)(F)F

{"conformer": "1", "shape": "H14-N1-C2-C3 47°; N1-C2-C3-N4 -60°; C2-C3-N4-H19 -74°; C2-C3-C5-N6 87°; N8-C9-C10-F11 -12°", "relative_energy_ev": 0.000}
{"conformer": "2", "shape": "H14-N1-C2-C3 -161°; N1-C2-C3-N4 54°; C2-C3-N4-H19 76°; C2-C3-C5-N6 2°; N8-C9-C10-F11 -149°", "relative_energy_ev": 0.014}
{"conformer": "3", "shape": "H14-N1-C2-C3 -81°; N1-C2-C3-N4 56°; C2-C3-N4-H19 -77°; C2-C3-C5-N6 114°; N8-C9-C10-F11 -90°", "relative_energy_ev": 0.029}
{"conformer": "4", "shape": "H14-N1-C2-C3 56°; N1-C2-C3-N4 -178°; C2-C3-N4-H19 -70°; C2-C3-C5-N6 66°; N8-C9-C10-F11 -4°", "relative_energy_ev": 0.049}
{"conformer": "5", "shape": "H14-N1-C2-C3 -78°; N1-C2-C3-N4 -59°; C2-C3-N4-H19 48°; C2-C3-C5-N6 13°; N8-C9-C10-F11 -148°", "relative_energy_ev": 0.059}

### NC[C@](O)(Cc1nc(OC(F)(F)F)c(F)o1)C[C@H]1C[C@H](Br)O1

{"conformer": "1", "shape": "H23-N1-C2-C3 153°; N1-C2-C3-O4 -55°; C2-C3-O4-H27 39°; C2-C3-C5-C6 70°; C3-C5-C6-N7 -78°; hydrogen bond O4-H···N1 2.17 Å", "relative_energy_ev": 0.000}
{"conformer": "2", "shape": "H23-N1-C2-C3 86°; N1-C2-C3-O4 -175°; C2-C3-O4-H27 -69°; C2-C3-C5-C6 64°; C3-C5-C6-N7 30°; hydrogen bond N1-H···O22 2.27 Å; hydrogen bond O4-H···N7 2.03 Å", "relative_energy_ev": 0.026}
{"conformer": "3", "shape": "H23-N1-C2-C3 86°; N1-C2-C3-O4 -180°; C2-C3-O4-H27 -161°; C2-C3-C5-C6 168°; C3-C5-C6-N7 -33°; hydrogen bond O4-H···N7 1.97 Å", "relative_energy_ev": 0.063}
{"conformer": "4", "shape": "H23-N1-C2-C3 -85°; N1-C2-C3-O4 174°; C2-C3-O4-H27 74°; C2-C3-C5-C6 53°; C3-C5-C6-N7 -89°; hydrogen bond O4-H···O22 2.02 Å", "relative_energy_ev": 0.086}
{"conformer": "5", "shape": "H23-N1-C2-C3 -157°; N1-C2-C3-O4 -175°; C2-C3-O4-H27 -73°; C2-C3-C5-C6 62°; C3-C5-C6-N7 40°; hydrogen bond N1-H···O22 2.26 Å; hydrogen bond O4-H···N7 2.02 Å", "relative_energy_ev": 0.103}